Bond strengths (calculated, gas phase, 298.15 K, some bonds left out, ±0.5 kcal/mol):

CC(=O)Nc1cc(C(C)(C)C)[nH]n1

| bond | radicals formed | bond dissociation enthalpy (kcal/mol) |
| --- | --- | --- |
| C-H | CC(=O)Nc1[c]c(C(C)(C)C)[nH]n1 + [H] | 121.4 |
| C-N | CC([NH])=O + CC(C)(C)c1c[c]n[nH]1 | 116.6 |
| C-C | CC(=O)Nc1c[c][nH]n1 + C[C](C)C | 107.9 |
| C-H | [CH2]C(C)(C)c1cc(NC(C)=O)n[nH]1 + [H] | 103.0 |
| N-H | CC(=O)[N]c1cc(C(C)(C)C)[nH]n1 + [H] | 98.1 |
| C-H | [CH2]C(=O)Nc1cc(C(C)(C)C)[nH]n1 + [H] | 97.9 |
| N-H | CC(=O)NC1=N[N]C(C(C)(C)C)=C1 + [H] | 95.6 |
| C-C | [CH3] + CC(C)(C)c1cc(N[C]=O)n[nH]1 | 88.6 |
| C-N | C[C]=O + CC(C)(C)c1cc([NH])n[nH]1 | 84.1 |
| C-C | C[C](C)c1cc(NC(C)=O)n[nH]1 + [CH3] | 79.1 |

[O-][O+]=CCCl

| bond | radicals formed | bond dissociation enthalpy (kcal/mol) |
| --- | --- | --- |
| C-H | [O-][O+]=C[CH]Cl + [H] | 67.2 |
| C-Cl | [CH2]C=[O+][O-] + [Cl] | 47.2 |

CCc1cnccc1-c1ccccc1

| bond | radicals formed | bond dissociation enthalpy (kcal/mol) |
| --- | --- | --- |
| C-C | CCc1[c]ccnc1 + [c]1ccccc1 | 116.0 |
| C-H | CCc1cnc[c]c1-c1ccccc1 + [H] | 113.2 |
| C-H | CCc1cnccc1-c1cc[c]cc1 + [H] | 113.0 |
| C-H | CCc1cnccc1-c1c[c]ccc1 + [H] | 112.7 |
| C-H | CCc1cnccc1-c1[c]cccc1 + [H] | 112.1 |
| C-H | CCc1cn[c]cc1-c1ccccc1 + [H] | 107.4 |
| C-H | CCc1[c]nccc1-c1ccccc1 + [H] | 106.9 |
| C-C | [CH2]C + [c]1cnccc1-c1ccccc1 | 101.4 |
| C-H | [CH2]Cc1cnccc1-c1ccccc1 + [H] | 101.3 |
| C-H | C[CH]c1cnccc1-c1ccccc1 + [H] | 87.7 |
| C-C | [CH3] + [CH2]c1cnccc1-c1ccccc1 | 77.3 |

Nc1ccc2nc(Cl)[nH]c2c1

| bond | radicals formed | bond dissociation enthalpy (kcal/mol) |
| --- | --- | --- |
| C-H | Nc1c[c]c2nc(Cl)[nH]c2c1 + [H] | 114.7 |
| C-H | Nc1[c]c2[nH]c(Cl)nc2cc1 + [H] | 114.5 |
| C-H | Nc1[c]cc2nc(Cl)[nH]c2c1 + [H] | 113.6 |
| C-N | [NH2] + Clc1nc2cc[c]cc2[nH]1 | 103.6 |
| C-Cl | Nc1ccc2n[c][nH]c2c1 + [Cl] | 98.8 |
| N-H | [NH]c1ccc2nc(Cl)[nH]c2c1 + [H] | 88.9 |
| N-H | Nc1ccc2c(c1)[N]C(Cl)=N2 + [H] | 88.5 |

CSC1CCCC1N(C)C

| bond | radicals formed | bond dissociation enthalpy (kcal/mol) |
| --- | --- | --- |
| C-H | CSC1CC[CH]C1N(C)C + [H] | 98.4 |
| C-H | CSC1C[CH]CC1N(C)C + [H] | 97.7 |
| C-H | CSC1[CH]CCC1N(C)C + [H] | 96.3 |
| C-H | [CH2]SC1CCCC1N(C)C + [H] | 93.3 |
| C-H | [CH2]N(C)C1CCCC1SC + [H] | 93.1 |
| C-H | CS[C]1CCCC1N(C)C + [H] | 90.7 |
| C-H | CSC1CCC[C]1N(C)C + [H] | 88.5 |
| C-N | C[N]C1CCCC1SC + [CH3] | 77.9 |
| C-N | CSC1[CH]CCC1 + C[N]C | 76.9 |
| C-S | [CH3] + CN(C)C1CCCC1[S] | 73.7 |
| C-S | C[S] + CN(C)C1[CH]CCC1 | 71.7 |

C=C(C)C(C=O)CN

| bond | radicals formed | bond dissociation enthalpy (kcal/mol) |
| --- | --- | --- |
| C-H | [CH]=C(C)C(C=O)CN + [H] | 111.7 |
| N-H | C=C(C)C(C=O)C[NH] + [H] | 100.7 |
| C-C | C=[C]C(C=O)CN + [CH3] | 99.3 |
| C-H | C=C(C)C([CH]N)C=O + [H] | 92.0 |
| C-H | C=C(C)C([C]=O)CN + [H] | 89.4 |
| C-C | C=[C]C + NC[CH]C=O | 88.9 |
| C-H | [CH2]C(=C)C(C=O)CN + [H] | 87.5 |
| C-N | [CH2]C(C=O)C(=C)C + [NH2] | 86.1 |
| C-H | C=C(C)[C](C=O)CN + [H] | 81.8 |
| C-C | C=C(C)[CH]CN + [CH]=O | 70.7 |
| C-C | C=C(C)[CH]C=O + [CH2]N | 63.8 |